## Enthalpies of homolysis of COC(O)(O)CC(C)=O, calculated (gas phase, 298.15 K, from a machine-learned potential, ±2 kJ/mol)

| bond | radicals formed | enthalpy of homolysis (kJ/mol) |
| --- | --- | --- |
| C-O | [CH3] + CC(=O)CC([O])(O)O | 375.6 |
| C-O | C[O] + CC(=O)C[C](O)O | 388.1 |
| C-O | CO[C](O)CC(C)=O + [OH] | 437.3 |
| C-C | CO[C](O)O + [CH2]C(C)=O | 365.9 |
| C-C | [CH2]C(O)(O)OC + C[C]=O | 371.4 |
| C-C | COC(O)(O)C[C]=O + [CH3] | 365.1 |
| C-H | [CH2]OC(O)(O)CC(C)=O + [H] | 410.1 |
| O-H | COC([O])(O)CC(C)=O + [H] | 474.0 |
| C-H | COC(O)(O)[CH]C(C)=O + [H] | 403.8 |
| C-H | [CH2]C(=O)CC(O)(O)OC + [H] | 403.1 |